## Electron affinities of radicals, calculated (isolated molecules, 298.15 K, from a machine-learned potential, ±1.9 kJ/mol)

radical: anion, electron affinity (kJ/mol)
- C#CC(C)C[CH]C=O: C#CC(C)C[CH-]C=O, 185
- [C]#CC(C)CCC=O: [C-]#CC(C)CCC=O, 304